Computed conformers (gas phase, atoms numbered as in the SMILES, hydrogens last, from a machine-learned potential, ±0.1 kcal/mol):

O=C(Nc1ncsn1)N(CCO)c1nnsn1:

conformer: shape | ΔE (kcal/mol)
1: O1-C2-N3-C4 -2°; C2-N3-C4-N5 -177°; O1-C2-N9-C10 -2°; C2-N9-C10-C11 90°; N9-C10-C11-O12 -51°; hydrogen bond N3-H···N17 1.88 Å; hydrogen bond O12-H···O1 2.12 Å | 0.00
2: O1-C2-N3-C4 2°; C2-N3-C4-N5 176°; O1-C2-N9-C10 -2°; C2-N9-C10-C11 -83°; N9-C10-C11-O12 -56°; hydrogen bond N3-H···N17 1.87 Å | 0.69
3: O1-C2-N3-C4 3°; C2-N3-C4-N5 0°; O1-C2-N9-C10 2°; C2-N9-C10-C11 -90°; N9-C10-C11-O12 51°; hydrogen bond N3-H···N17 1.87 Å; hydrogen bond O12-H···O1 2.11 Å | 1.25
4: O1-C2-N3-C4 -150°; C2-N3-C4-N5 -175°; O1-C2-N9-C10 35°; C2-N9-C10-C11 101°; N9-C10-C11-O12 -54°; hydrogen bond O12-H···N8 2.07 Å | 1.35
5: O1-C2-N3-C4 1°; C2-N3-C4-N5 -180°; O1-C2-N9-C10 2°; C2-N9-C10-C11 -89°; N9-C10-C11-O12 -176°; hydrogen bond N3-H···N17 1.88 Å | 2.50

CC(=S)OCF:

1: C1-C2-O4-C5 -180°; C2-O4-C5-F6 180° | 0.00
2: C1-C2-O4-C5 -3°; C2-O4-C5-F6 -75° | 5.55

CO[C@]12CNCN(C(F)F)[C@]1(CO)CCCOC[C@@]2(Cl)C(C)C:

1: C1-O2-C3-C4 -19°; C6-N7-C8-F9 -39°; N7-C11-C12-O13 -56°; C11-C12-O13-H35 42°; C18-C19-C21-C22 -147°; O2 on C3 axial; C19 on C3 equatorial; C8 on N7 axial; C12 on C11 axial; C14 on C11 equatorial; hydrogen bond O13-H···N7 2.20 Å | 0.00
2: C1-O2-C3-C4 172°; C6-N7-C8-F9 56°; N7-C11-C12-O13 -69°; C11-C12-O13-H35 97°; C18-C19-C21-C22 -25° | 10.20

CO[C@]12CNCN(C(F)F)[C@@]1(CO)CCCOC[C@]2(Cl)C(C)C:

1: C1-O2-C3-C4 -39°; C6-N7-C8-F9 60°; N7-C11-C12-O13 68°; C11-C12-O13-H35 -86°; C18-C19-C21-C22 165° | 0.00
2: C1-O2-C3-C4 25°; C6-N7-C8-F9 155°; N7-C11-C12-O13 73°; C11-C12-O13-H35 -52°; C18-C19-C21-C22 -63° | 5.82
3: C1-O2-C3-C4 32°; C6-N7-C8-F9 -66°; N7-C11-C12-O13 166°; C11-C12-O13-H35 -169°; C18-C19-C21-C22 -65° | 8.11

C[P@](CC(F)F)c1ccccn1:

1: C1-P2-C3-C4 174°; P2-C3-C4-F5 63°; C1-P2-C7-C8 -132° | 0.00
2: C1-P2-C3-C4 -51°; P2-C3-C4-F5 71°; C1-P2-C7-C8 -32° | 0.06
3: C1-P2-C3-C4 88°; P2-C3-C4-F5 -180°; C1-P2-C7-C8 -121° | 0.28
4: C1-P2-C3-C4 69°; P2-C3-C4-F5 60°; C1-P2-C7-C8 -131° | 1.12
5: C1-P2-C3-C4 -67°; P2-C3-C4-F5 162°; C1-P2-C7-C8 -158° | 1.41

CCC(=O)SC:

1: C1-C2-C3-O4 -27°; C2-C3-S5-C6 177° | 0.00
2: C1-C2-C3-O4 0°; C2-C3-S5-C6 -180° | 0.03